# Bond strengths, calculated (gas phase, 298.15 K, machine-learned potential, ±2 kJ/mol)

## CCCC=CN[N+](=O)[O-]

| bond | radicals formed | bond dissociation enthalpy (kJ/mol) |
| --- | --- | --- |
| C-C | [CH3] + [CH2]CC=CN[N+](=O)[O-] | 377 |
| C-C | [CH2]C + [CH2]C=CN[N+](=O)[O-] | 301 |
| C-C | [CH2]CC + [CH]=CN[N+](=O)[O-] | 430 |
| C-N | [CH]=CCCC + [NH][N+](=O)[O-] | 432 |
| C-H | [CH2]CCC=CN[N+](=O)[O-] + [H] | 425 |
| C-H | C[CH]CC=CN[N+](=O)[O-] + [H] | 415 |
| C-H | CC[CH]C=CN[N+](=O)[O-] + [H] | 349 |
| C-H | CCC[C]=CN[N+](=O)[O-] + [H] | 459 |
| C-H | CCCC=[C]N[N+](=O)[O-] + [H] | 456 |
| N-H | CCCC=C[N][N+](=O)[O-] + [H] | 360 |
| N-N | CCCC=C[NH] + O=[N+][O-] | 140 |

## CCCC=CO[N+](=O)[O-]

| bond | radicals formed | bond dissociation enthalpy (kJ/mol) |
| --- | --- | --- |
| C-C | [CH3] + [CH2]CC=CO[N+](=O)[O-] | 377 |
| C-C | [CH2]C + [CH2]C=CO[N+](=O)[O-] | 308 |
| C-C | [CH2]CC + [CH]=CO[N+](=O)[O-] | 437 |
| C-O | [CH]=CCCC + [O][N+](=O)[O-] | 390 |
| C-H | [CH2]CCC=CO[N+](=O)[O-] + [H] | 425 |
| C-H | C[CH]CC=CO[N+](=O)[O-] + [H] | 414 |
| C-H | CC[CH]C=CO[N+](=O)[O-] + [H] | 356 |
| C-H | CCC[C]=CO[N+](=O)[O-] + [H] | 463 |
| C-H | CCCC=[C]O[N+](=O)[O-] + [H] | 463 |
| N-O | CCCC=C[O] + O=[N+][O-] | 57 |

## CCCC=CSC

| bond | radicals formed | bond dissociation enthalpy (kJ/mol) |
| --- | --- | --- |
| C-C | [CH3] + [CH2]CC=CSC | 376 |
| C-C | [CH2]C + [CH2]C=CSC | 298 |
| C-C | [CH2]CC + [CH]=CSC | 424 |
| C-S | [CH]=CCCC + C[S] | 357 |
| C-S | CCCC=C[S] + [CH3] | 277 |
| C-H | [CH2]CCC=CSC + [H] | 426 |
| C-H | C[CH]CC=CSC + [H] | 413 |
| C-H | CC[CH]C=CSC + [H] | 348 |
| C-H | CCC[C]=CSC + [H] | 450 |
| C-H | CCCC=[C]SC + [H] | 432 |
| C-H | [CH2]SC=CCCC + [H] | 392 |

## CCCC=C[N+](=O)[O-]

| bond | radicals formed | bond dissociation enthalpy (kJ/mol) |
| --- | --- | --- |
| C-C | [CH3] + [CH2]CC=C[N+](=O)[O-] | 378 |
| C-C | [CH2]C + [CH2]C=C[N+](=O)[O-] | 309 |
| C-C | [CH2]CC + [CH]=C[N+](=O)[O-] | 439 |
| C-H | [CH2]CCC=C[N+](=O)[O-] + [H] | 425 |
| C-H | C[CH]CC=C[N+](=O)[O-] + [H] | 415 |
| C-H | CC[CH]C=C[N+](=O)[O-] + [H] | 352 |
| C-H | CCC[C]=C[N+](=O)[O-] + [H] | 457 |
| C-H | CCCC=[C][N+](=O)[O-] + [H] | 488 |
| C-N | [CH]=CCCC + O=[N+][O-] | 304 |

## CCCC=Cc1ccc(F)cc1

| bond | radicals formed | bond dissociation enthalpy (kJ/mol) |
| --- | --- | --- |
| C-C | [CH3] + [CH2]CC=Cc1ccc(F)cc1 | 376 |
| C-C | [CH2]C + [CH2]C=Cc1ccc(F)cc1 | 292 |
| C-C | [CH2]CC + [CH]=Cc1ccc(F)cc1 | 422 |
| C-C | [CH]=CCCC + Fc1cc[c]cc1 | 491 |
| C-F | CCCC=Cc1cc[c]cc1 + [F] | 530 |
| C-H | [CH2]CCC=Cc1ccc(F)cc1 + [H] | 424 |
| C-H | C[CH]CC=Cc1ccc(F)cc1 + [H] | 414 |
| C-H | CC[CH]C=Cc1ccc(F)cc1 + [H] | 336 |
| C-H | CCC[C]=Cc1ccc(F)cc1 + [H] | 451 |
| C-H | CCCC=[C]c1ccc(F)cc1 + [H] | 436 |
| C-H | CCCC=Cc1[c]cc(F)cc1 + [H] | 470 |
| C-H | CCCC=Cc1c[c]c(F)cc1 + [H] | 481 |

## CCCC=Cc1ccccc1

| bond | radicals formed | bond dissociation enthalpy (kJ/mol) |
| --- | --- | --- |
| C-C | [CH3] + [CH2]CC=Cc1ccccc1 | 375 |
| C-C | [CH2]C + [CH2]C=Cc1ccccc1 | 292 |
| C-C | [CH2]CC + [CH]=Cc1ccccc1 | 422 |
| C-C | [CH]=CCCC + [c]1ccccc1 | 487 |
| C-H | [CH2]CCC=Cc1ccccc1 + [H] | 424 |
| C-H | C[CH]CC=Cc1ccccc1 + [H] | 414 |
| C-H | CC[CH]C=Cc1ccccc1 + [H] | 336 |
| C-H | CCC[C]=Cc1ccccc1 + [H] | 451 |
| C-H | CCCC=[C]c1ccccc1 + [H] | 435 |
| C-H | CCCC=Cc1[c]cccc1 + [H] | 468 |
| C-H | CCCC=Cc1c[c]ccc1 + [H] | 470 |
| C-H | CCCC=Cc1cc[c]cc1 + [H] | 473 |

## CN(C)C=CCC(F)(F)F

| bond | radicals formed | bond dissociation enthalpy (kJ/mol) |
| --- | --- | --- |
| C-N | [CH3] + C[N]C=CCC(F)(F)F | 285 |
| C-N | C[N]C + [CH]=CCC(F)(F)F | 405 |
| C-C | [CH]=CN(C)C + [CH2]C(F)(F)F | 441 |
| C-C | [CH2]C=CN(C)C + F[C](F)F | 359 |
| C-F | CN(C)C=CC[C](F)F + [F] | 536 |
| C-H | [CH2]N(C)C=CCC(F)(F)F + [H] | 381 |
| C-H | CN(C)[C]=CCC(F)(F)F + [H] | 445 |
| C-H | CN(C)C=[C]CC(F)(F)F + [H] | 467 |
| C-H | CN(C)C=C[CH]C(F)(F)F + [H] | 354 |

## CN(C)C=CCCC(=O)O

| bond | radicals formed | bond dissociation enthalpy (kJ/mol) |
| --- | --- | --- |
| C-N | [CH3] + C[N]C=CCCC(=O)O | 282 |
| C-N | C[N]C + [CH]=CCCC(=O)O | 402 |
| C-C | [CH]=CN(C)C + [CH2]CC(=O)O | 426 |
| C-C | [CH2]C=CN(C)C + [CH2]C(=O)O | 293 |
| C-C | [CH2]CC=CN(C)C + O=[C]O | 392 |
| C-O | CN(C)C=CCC[C]=O + [OH] | 458 |
| C-H | [CH2]N(C)C=CCCC(=O)O + [H] | 383 |
| C-H | CN(C)[C]=CCCC(=O)O + [H] | 447 |
| C-H | CN(C)C=[C]CCC(=O)O + [H] | 460 |
| C-H | CN(C)C=C[CH]CC(=O)O + [H] | 352 |
| C-H | CN(C)C=CC[CH]C(=O)O + [H] | 394 |
| O-H | CN(C)C=CCCC([O])=O + [H] | 456 |